# Bond dissociation enthalpy by substituent, computed (gas phase, 298.15 K, machine-learned potential, ±3 kJ/mol)

| substituent | molecule | product | bond dissociation enthalpy (kJ/mol) |
| --- | --- | --- | --- |
| H | CC(=O)CCc1ccccc1 | CC(=O)CCc1cc[c]cc1 + [H] | 471.9 |
| methoxy | COc1cccc(CCC(C)=O)c1 | COc1[c]ccc(CCC(C)=O)c1 + [H] | 474.1 |
| formyl | CC(=O)CCc1cccc(C=O)c1 | CC(=O)CCc1cc[c]c(C=O)c1 + [H] | 475.0 |
| carboxy | CC(=O)CCc1cccc(C(=O)O)c1 | CC(=O)CCc1cc[c]c(C(=O)O)c1 + [H] | 476.9 |
| acetoxy | CC(=O)CCc1cccc(OC(C)=O)c1 | CC(=O)CCc1cc[c]c(OC(C)=O)c1 + [H] | 478.8 |

| substituent | molecule | product | bond dissociation enthalpy (kJ/mol) |
| --- | --- | --- | --- |
| cyclopropyl | NCc1cccc(C(=O)NCC2CC2)c1 | NCc1c[c]cc(C(=O)NCC2CC2)c1 + [H] | 470.5 |
| aminomethyl | NCCNC(=O)c1cccc(CN)c1 | NCCNC(=O)c1c[c]cc(CN)c1 + [H] | 470.9 |
| acetyl | CC(=O)CNC(=O)c1cccc(CN)c1 | CC(=O)CNC(=O)c1c[c]cc(CN)c1 + [H] | 471.1 |
| tert-butyl | CC(C)(C)CNC(=O)c1cccc(CN)c1 | CC(C)(C)CNC(=O)c1c[c]cc(CN)c1 + [H] | 471.3 |
| nitro | NCc1cccc(C(=O)NC[N+](=O)[O-])c1 | NCc1c[c]cc(C(=O)NC[N+](=O)[O-])c1 + [H] | 472.8 |

| substituent | molecule | product | bond dissociation enthalpy (kJ/mol) |
| --- | --- | --- | --- |
| aminomethyl | NCc1ccc2cccc(F)c2c1 | NCc1c[c]c2cccc(F)c2c1 + [H] | 473.0 |
| benzyl | Fc1cccc2ccc(Cc3ccccc3)cc12 | Fc1cccc2[c]cc(Cc3ccccc3)cc12 + [H] | 473.4 |
| hydroxymethyl | OCc1ccc2cccc(F)c2c1 | OCc1c[c]c2cccc(F)c2c1 + [H] | 473.8 |
| formyl | O=Cc1ccc2cccc(F)c2c1 | O=Cc1c[c]c2cccc(F)c2c1 + [H] | 474.5 |
| nitro | O=[N+]([O-])c1ccc2cccc(F)c2c1 | O=[N+]([O-])c1c[c]c2cccc(F)c2c1 + [H] | 477.1 |